# Bond dissociation enthalpies of CC(=O)c1ccc2ccc(C(F)(F)F)cc2n1 (calculated, isolated molecules, 298.15 K, ±3 kJ/mol)

bond: radicals formed | bond dissociation enthalpy (kJ/mol)
- C-F: CC(=O)c1ccc2ccc([C](F)F)cc2n1 + fluorine atom, [F] | 493.3
- C-H: CC(=O)c1ccc2ccc(C(F)(F)F)[c]c2n1 + hydrogen atom, [H] | 487.6
- C-H: CC(=O)c1[c]cc2ccc(C(F)(F)F)cc2n1 + hydrogen atom, [H] | 482.7
- C-H: CC(=O)c1ccc2c[c]c(C(F)(F)F)cc2n1 + hydrogen atom, [H] | 479.3
- C-H: CC(=O)c1ccc2[c]cc(C(F)(F)F)cc2n1 + hydrogen atom, [H] | 475.4
- C-H: CC(=O)c1c[c]c2ccc(C(F)(F)F)cc2n1 + hydrogen atom, [H] | 471.5
- C-C: CC(=O)c1ccc2cc[c]cc2n1 + F[C](F)F | 460.8
- C-H: [CH2]C(=O)c1ccc2ccc(C(F)(F)F)cc2n1 + hydrogen atom, [H] | 399.9
- C-C: acetyl radical, C[C]=O + FC(F)(F)c1ccc2cc[c]nc2c1 | 390.0
- C-C: methyl radical, [CH3] + O=[C]c1ccc2ccc(C(F)(F)F)cc2n1 | 372.9